Computed bond dissociation enthalpy by substituent (gas phase, 298.15 K, ±0.6 kcal/mol)

substituent	molecule	product	bond dissociation enthalpy (kcal/mol)
vinyl	C=CC(O)C(=O)OCCc1ccccc1	C=C[C](O)C(=O)OCCc1ccccc1 + [H]	73.0
formyl	O=CC(O)C(=O)OCCc1ccccc1	O=C[C](O)C(=O)OCCc1ccccc1 + [H]	77.0
ethynyl	C#CC(O)C(=O)OCCc1ccccc1	C#C[C](O)C(=O)OCCc1ccccc1 + [H]	78.0
carbamoyl	NC(=O)C(O)C(=O)OCCc1ccccc1	NC(=O)[C](O)C(=O)OCCc1ccccc1 + [H]	78.1
amino	NC(O)C(=O)OCCc1ccccc1	N[C](O)C(=O)OCCc1ccccc1 + [H]	78.5
acetyl	CC(=O)C(O)C(=O)OCCc1ccccc1	CC(=O)[C](O)C(=O)OCCc1ccccc1 + [H]	78.9
cyano	N#CC(O)C(=O)OCCc1ccccc1	N#C[C](O)C(=O)OCCc1ccccc1 + [H]	79.4
dimethylamino	CN(C)C(O)C(=O)OCCc1ccccc1	CN(C)[C](O)C(=O)OCCc1ccccc1 + [H]	80.2
acetamido	CC(=O)NC(O)C(=O)OCCc1ccccc1	CC(=O)N[C](O)C(=O)OCCc1ccccc1 + [H]	80.3
cyclopropyl	O=C(OCCc1ccccc1)C(O)C1CC1	O=C(OCCc1ccccc1)[C](O)C1CC1 + [H]	81.0
hydroxy	O=C(OCCc1ccccc1)C(O)O	O=C(OCCc1ccccc1)[C](O)O + [H]	82.3
methyl	CC(O)C(=O)OCCc1ccccc1	C[C](O)C(=O)OCCc1ccccc1 + [H]	82.3
mercapto	O=C(OCCc1ccccc1)C(O)S	O=C(OCCc1ccccc1)[C](O)S + [H]	83.0
carboxy	O=C(O)C(O)C(=O)OCCc1ccccc1	O=C(O)[C](O)C(=O)OCCc1ccccc1 + [H]	83.7
methoxycarbonyl	COC(=O)C(O)C(=O)OCCc1ccccc1	COC(=O)[C](O)C(=O)OCCc1ccccc1 + [H]	83.8
methylthio	CSC(O)C(=O)OCCc1ccccc1	CS[C](O)C(=O)OCCc1ccccc1 + [H]	83.9
ethyl	CCC(O)C(=O)OCCc1ccccc1	CC[C](O)C(=O)OCCc1ccccc1 + [H]	84.1
aminomethyl	NCC(O)C(=O)OCCc1ccccc1	NC[C](O)C(=O)OCCc1ccccc1 + [H]	84.6
H	O=C(CO)OCCc1ccccc1	O=C([CH]O)OCCc1ccccc1 + [H]	84.7
tert-butyl	CC(C)(C)C(O)C(=O)OCCc1ccccc1	CC(C)(C)[C](O)C(=O)OCCc1ccccc1 + [H]	85.0
methoxy	COC(O)C(=O)OCCc1ccccc1	CO[C](O)C(=O)OCCc1ccccc1 + [H]	85.8
hydroxymethyl	O=C(OCCc1ccccc1)C(O)CO	O=C(OCCc1ccccc1)[C](O)CO + [H]	86.1
isopropyl	CC(C)C(O)C(=O)OCCc1ccccc1	CC(C)[C](O)C(=O)OCCc1ccccc1 + [H]	86.3
chloro	O=C(OCCc1ccccc1)C(O)Cl	O=C(OCCc1ccccc1)[C](O)Cl + [H]	87.4
trifluoromethyl	O=C(OCCc1ccccc1)C(O)C(F)(F)F	O=C(OCCc1ccccc1)[C](O)C(F)(F)F + [H]	88.2
acetoxy	CC(=O)OC(O)C(=O)OCCc1ccccc1	CC(=O)O[C](O)C(=O)OCCc1ccccc1 + [H]	89.8
methylsulfonyl	CS(=O)(=O)C(O)C(=O)OCCc1ccccc1	CS(=O)(=O)[C](O)C(=O)OCCc1ccccc1 + [H]	90.4
bromo	O=C(OCCc1ccccc1)C(O)Br	O=C(OCCc1ccccc1)[C](O)Br + [H]	90.6
fluoro	O=C(OCCc1ccccc1)C(O)F	O=C(OCCc1ccccc1)[C](O)F + [H]	91.5
nitro	O=C(OCCc1ccccc1)C(O)[N+](=O)[O-]	O=C(OCCc1ccccc1)[C](O)[N+](=O)[O-] + [H]	91.5